Geometry and vibrations, calculated (gas phase, Å, at the energy minimum)

NC(=O)[C@H]1C[C@](C(F)(F)F)(C(F)(F)Cl)C[C@H]1OC/C=N\O, C10H12ClF5N2O3:

Vibrational wavenumbers, cm⁻¹: 22, 26, 36, 40, 48, 71, 75, 98, 122, 145, 160, 176, 209, 230, 258, 284, 307, 317, 332, 352, 355, 372, 395, 404, 433, 442, 454, 480, 508, 515, 559, 585, 605, 626, 646, 661, 718, 725, 752, 789, 818, 832, 890, 894, 931, 954, 988, 995, 1022, 1043, 1056, 1074, 1114, 1117, 1138, 1144, 1150, 1165, 1184, 1219, 1229, 1242, 1257, 1287, 1293, 1301, 1304, 1339, 1344, 1360, 1380, 1383, 1394, 1411, 1433, 1484, 1502, 1503, 1619, 1719, 1760, 3011, 3031, 3054, 3080, 3089, 3093, 3141, 3157, 3199, 3568, 3711, 3843
Zero-point energy: 148.1 kcal/mol
Entropy at 298.15 K (vibrations below 60 cm^-1 counted as 60): 624.1 J/(mol K)
Rotational constants (GHz): 0.361, 0.207, 0.160

33
NC(=O)[C@H]1C[C@](C(F)(F)F)(C(F)(F)Cl)C[C@H]1OC/C=N\O
H -0.47 0.76 1.90
C -0.22 -1.16 0.87
H 1.78 1.43 1.88
O 0.64 1.05 0.19
C -0.79 -1.65 -0.48
C -1.52 -0.43 -1.09
F 0.97 -3.19 -0.99
H -1.63 3.81 -0.65
N 4.04 2.10 0.43
O 4.31 1.51 1.67
H 5.22 1.77 1.83
C 0.34 -2.10 -1.42
C 1.88 1.02 0.87
H 2.53 2.24 -0.88
Cl -1.22 -4.13 0.72
H -2.50 0.14 0.73
C 2.84 1.84 0.08
C -0.40 0.37 0.88
C -1.81 -2.78 -0.25
N -1.33 2.93 -0.26
H -2.46 -0.69 -1.56
H 2.26 0.00 0.97
H 0.81 -1.47 1.03
F -2.87 -2.27 0.40
F -2.26 -3.26 -1.41
C -2.20 1.90 -0.35
H -0.35 2.74 -0.13
H -0.88 0.04 -1.84
H -0.81 -1.58 1.69
O -3.34 2.01 -0.76
F 1.26 -1.13 -1.51
F -0.10 -2.33 -2.65
C -1.70 0.53 0.10

NC(=O)[C@H]1C[C@](C(F)(F)F)(C(F)(F)Cl)C[C@@H]1OC/C=N/O, C10H12ClF5N2O3:

Vibrational wavenumbers, cm⁻¹: 11, 35, 41, 47, 52, 58, 79, 95, 140, 153, 173, 194, 222, 236, 264, 277, 302, 308, 318, 333, 346, 351, 368, 394, 423, 436, 443, 470, 505, 519, 548, 561, 578, 594, 619, 630, 656, 711, 735, 750, 828, 836, 905, 935, 958, 968, 1002, 1005, 1042, 1055, 1075, 1095, 1116, 1124, 1136, 1153, 1158, 1163, 1188, 1198, 1234, 1245, 1269, 1277, 1282, 1298, 1309, 1322, 1346, 1358, 1386, 1390, 1418, 1428, 1452, 1495, 1500, 1508, 1627, 1700, 1766, 3021, 3040, 3056, 3087, 3098, 3109, 3135, 3150, 3152, 3578, 3722, 3836
Zero-point energy: 148.0 kcal/mol
Entropy at 298.15 K (vibrations below 60 cm^-1 counted as 60): 625.4 J/(mol K)
Rotational constants (GHz): 0.327, 0.232, 0.177

33
NC(=O)[C@H]1C[C@](C(F)(F)F)(C(F)(F)Cl)C[C@@H]1OC/C=N/O
H -1.43 -1.02 0.03
H 1.24 0.88 -2.09
F 1.88 -1.42 -2.97
H -0.30 0.86 -2.92
C -0.29 0.65 2.78
F -1.43 -2.71 -1.88
C 0.18 2.83 -0.73
H 0.09 4.47 0.47
O -0.85 0.96 1.51
Cl -0.84 -1.67 -4.10
C 0.19 0.63 -1.98
F 2.23 -1.13 -0.87
H -0.91 1.16 3.51
H 0.16 -1.64 0.47
C 1.35 -1.60 -1.76
H -0.83 3.10 1.03
H -1.47 1.48 -0.87
O 0.65 -2.77 3.42
F -2.23 -0.74 -2.21
C -0.29 -0.82 3.05
C -0.36 -0.86 -0.08
C -1.13 -1.51 -2.37
H 1.56 -3.09 3.51
F 1.24 -2.91 -1.56
C -0.06 0.56 0.41
N -0.31 3.56 0.31
C -0.38 1.42 -0.81
H -1.23 -1.37 3.09
C 0.02 -0.86 -1.58
N 0.83 -1.41 3.20
H 1.00 0.66 0.67
O 0.98 3.27 -1.53
H 0.73 1.02 2.85

O/N=C(/O[C@]12CCO[C@H]1CNC2)c1ccccc1, C13H16N2O3:

Vibrational wavenumbers, cm⁻¹: 30, 38, 76, 87, 89, 152, 178, 210, 232, 256, 271, 291, 314, 347, 395, 409, 410, 433, 461, 517, 592, 605, 624, 664, 682, 692, 705, 728, 773, 789, 808, 846, 862, 878, 892, 942, 948, 966, 984, 994, 1002, 1010, 1013, 1018, 1023, 1051, 1066, 1095, 1104, 1123, 1130, 1154, 1157, 1175, 1196, 1204, 1228, 1240, 1263, 1296, 1316, 1327, 1330, 1336, 1347, 1359, 1364, 1377, 1394, 1406, 1469, 1481, 1484, 1485, 1495, 1524, 1532, 1629, 1652, 1697, 3009, 3036, 3048, 3053, 3068, 3124, 3132, 3145, 3150, 3184, 3194, 3205, 3214, 3235, 3505, 3848
Zero-point energy: 177.1 kcal/mol
Entropy at 298.15 K (vibrations below 60 cm^-1 counted as 60): 516.3 J/(mol K)
Rotational constants (GHz): 0.844, 0.246, 0.230

34
O/N=C(/O[C@]12CCO[C@H]1CNC2)c1ccccc1
C 0.86 1.74 -1.46
H 1.69 -2.26 2.42
N 0.22 2.66 -2.40
C -0.11 2.34 0.89
C 0.74 -4.10 1.86
H -2.27 1.07 -0.90
C 0.77 -0.59 0.46
H -1.23 1.32 -3.07
N 1.84 0.07 0.67
C 0.51 -2.04 0.64
H -1.27 -4.52 -0.84
H -2.17 2.16 1.53
H 1.78 2.14 -1.07
H -0.32 -5.79 1.07
C -0.62 -4.03 -0.12
H -1.60 3.84 1.51
H 0.59 3.16 0.72
C -1.17 2.21 -2.44
C 1.04 -2.76 1.71
O 2.90 -0.74 1.13
C -1.52 2.88 1.02
C -1.53 1.86 -1.01
O -0.31 0.06 -0.03
H 1.08 0.80 -1.98
C -0.33 -2.68 -0.27
H -0.76 -2.12 -1.09
H 0.24 3.59 -2.01
H 0.23 1.78 1.76
H -1.82 2.98 -2.86
C -0.19 1.45 -0.35
H 1.15 -4.65 2.70
H 3.62 -0.11 1.16
O -1.95 3.04 -0.33
C -0.09 -4.75 0.95